Calculated electron affinities of radicals (isolated molecules, 298.15 K, ±2 kJ/mol)

radical	anion	electron affinity (kJ/mol)
O=C([CH]O)CF	O=C([CH-]O)CF	160
O=C([CH]O)CO	O=C([CH-]O)CO	172
O=C([CH]O)CCO	O=C([CH-]O)CCO	184
O=C([CH]O)CBr	O=C([CH-]O)CBr	185
O=C([CH]F)Cc1ccccc1	O=C([CH-]F)Cc1ccccc1	190
O=C([CH]F)c1ccccc1	O=C([CH-]F)c1ccccc1	197
O=C([CH]Oc1ccccc1)CF	O=C([CH-]Oc1ccccc1)CF	205
O=C([CH]F)COc1ccccc1	O=C([CH-]F)COc1ccccc1	207
O=C([CH]F)CO	O=C([CH-]F)CO	207
O=C([CH]Cc1ccccc1)c1ccco1	O=C([CH-]Cc1ccccc1)c1ccco1	210
O=C([CH]c1ccccc1)CCO	O=C([CH-]c1ccccc1)CCO	214
O=C([CH]Cl)Cc1cccs1	O=C([CH-]Cl)Cc1cccs1	222
O=C([CH]c1ccccc1)CF	O=C([CH-]c1ccccc1)CF	223
O=C([CH]c1cccs1)CCl	O=C([CH-]c1cccs1)CCl	224
O=C([CH]CO)Cc1ccccc1	O=C([CH-]CO)Cc1ccccc1	225
O=C([CH]Cl)c1cccs1	O=C([CH-]Cl)c1cccs1	226
O=C([CH]Br)CO	O=C([CH-]Br)CO	242
O=C([CH]CO)CO	O=C([CH-]CO)CO	244
[O]CC(=O)CCO	O=C(C[O-])CCO	244
O=C([CH]CO)CC(F)F	O=C([CH-]CO)CC(F)F	248
[O]CCC(=O)Cc1ccccc1	O=C(CC[O-])Cc1ccccc1	249
[O]CC(=O)CBr	O=C(C[O-])CBr	255
[O]CC(=O)CF	O=C(C[O-])CF	255
[O]CCC(=O)CC(F)F	O=C(CC[O-])CC(F)F	263
[O]CC(=O)CO	O=C(C[O-])CO	286
O=C([CH]C(F)F)CCO	O=C([CH-]C(F)F)CCO	290
[O]CCC(=O)CO	O=C(CO)CC[O-]	293